Reaction enthalpies from bond strengths, computed (isolated molecules, 298.15 K, bond dissociation enthalpies in kJ/mol, ±2 kJ/mol)

O=[N+]([O-])C=CCF + C (methane) -> CF (fluoromethane) + CC=C[N+](=O)[O-]
Broken: F-C in O=[N+]([O-])C=CCF 398.5, C-H in C (methane) 438.0
Formed: F-C in CF (fluoromethane) 461.5, C-H in CC=C[N+](=O)[O-] 363.5
ΔH = 836.5 - 825.0 = 11.5 kJ/mol

NCN1CCN(N)CC1 + ClCl (chlorine) -> NC(Cl)N1CCN(N)CC1 + Cl (hydrogen chloride)
Broken: C-H in NCN1CCN(N)CC1 387.2, Cl-Cl in ClCl (chlorine) 242.0
Formed: C-Cl in NC(Cl)N1CCN(N)CC1 349.2, H-Cl in Cl (hydrogen chloride) 431.1
ΔH = 629.2 - 780.3 = -151.1 kJ/mol